# Isomers of C14H20ClFN4O2, computed (isolated molecules, 298.15 K, ±0.3 kcal/mol)

isomer: relative enthalpy (kcal/mol)
CC(=O)NCN(C)[C@H]1CC[C@H](/N=N/c2ccco2)C[C@@]1(F)Cl: 0.0
CC(=O)NCN(C)[C@H]1CC[C@@H](/N=N/c2ccco2)C[C@]1(F)Cl: 4.2
CC(=O)NCN(C)[C@H]1CC[C@@H](/N=N/c2ccco2)C[C@@]1(F)Cl: 1.9